**Reaction energies (computed, isolated molecules, 298.15 K, from a machine-learned potential, ±3 kJ/mol)**

| reaction | type | reaction enthalpy (kJ/mol) | ΔG (kJ/mol) |
| --- | --- | --- | --- |
| COC1COC(C#N)C1 + water, O -> COC1COC(C(N)=O)C1 | addition of water to the C≡N bond | -101 | -52 |
| COC1COC(C#N)C1 + chlorine, ClCl -> N#CC1CC(OCCl)CO1 + hydrogen chloride, Cl | chlorination of a saturated carbon | -132 | -131 |
| COC1COC(C#N)C1 + methane, C -> hydrogen cyanide, C#N + COC1COC(C)C1 | exchange of groups with methane | 16 | 14 |
| COC1COC(C#N)C1 + chlorine, ClCl -> COC1COC(C#N)C1Cl + hydrogen chloride, Cl | chlorination of a saturated carbon | -112 | -111 |